# Computed reaction thermochemistry (gas phase, 298.15 K, ±0.03 eV)

| reaction | ΔH (eV) | Gibbs energy of reaction (eV) |
| --- | --- | --- |
| CC(=O)N1CCC(CO)CC1 + ClCl (chlorine) → CC(=O)N1CCC(CO)CC1Cl + Cl (hydrogen chloride) | -1.313 | -1.282 |
| CC(=O)N1CCC(CO)CC1 → C=C1CCN(C(C)=O)CC1 + O (water) | 0.297 | -0.184 |
| CC(=O)N1CCC(Cl)CC1 + ClCl (chlorine) → CC(=O)N1CCC(Cl)(Cl)CC1 + Cl (hydrogen chloride) | -1.251 | -1.212 |
| CC(=O)N1CCC(Cl)CC1 + C (methane) → CC (ethane) + O=CN1CCC(Cl)CC1 | 0.281 | 0.241 |
| CC(=O)N1CCC(S)CC1 + C (methane) → CC (ethane) + O=CN1CCC(S)CC1 | 0.279 | 0.239 |
| CC(=O)N1CCC(S)CC1 + ClCl (chlorine) → O=C(CCl)N1CCC(S)CC1 + Cl (hydrogen chloride) | -1.095 | -1.064 |
| CC(=O)N1CCCCC1 + C (methane) → CC (ethane) + O=CN1CCCCC1 | 0.269 | 0.230 |
| CC(=O)N1CCCCC1 + ClCl (chlorine) → CC(=O)N1CCCC(Cl)C1 + Cl (hydrogen chloride) | -1.370 | -1.346 |
| CC(=O)NC1CCN(Br)CC1 + O (water) → CC(=O)O (acetic acid) + NC1CCN(Br)CC1 | 0.235 | 0.188 |
| CC(=O)NC1CCN(Br)CC1 + ClCl (chlorine) → O=C(CCl)NC1CCN(Br)CC1 + Cl (hydrogen chloride) | -1.154 | -1.081 |
| CC(=O)NC1CCN(C(C)(C)C)CC1 + O (water) → CC(=O)O (acetic acid) + CC(C)(C)N1CCC(N)CC1 | 0.252 | 0.202 |
| CC(=O)NC1CCN(C(C)(C)C)CC1 + ClCl (chlorine) → CC(C)(C)N1CCC(NC(=O)CCl)CC1 + Cl (hydrogen chloride) | -1.189 | -1.127 |